Reaction energies, calculated (gas phase, 298.15 K, machine-learned potential, ±0.6 kcal/mol)

reaction	reaction enthalpy (kcal/mol)
C#CC1CCCOCC1 + ClCl -> C#CC1(Cl)CCCOCC1 + Cl	-29.7
C#CC1CCCOCC1 + [H][H] -> C=CC1CCCOCC1	-40.3
C#CC1CCCOCC1 + C -> C#C + CC1CCCOCC1	7.3
C#CC1CCCOCC1 + ClCl -> C#CC1CCOC(Cl)CC1 + Cl	-35.6